# Proton affinities, calculated (isolated molecules, 298.15 K, ±2 kJ/mol)

## CC(=O)OC(=O)C=CC(O)C#N

ion formed,atom,proton affinity (kJ/mol)
CC(=O)OC(=[OH+])C=CC(O)C#N,O,839
CC(=[OH+])OC(=O)C=CC(O)C#N,O,834
CC(=O)OC(=O)C=CC(O)C#[NH+],N,812

## CC(=O)N1CCN(C=O)CC1

ion formed,atom,proton affinity (kJ/mol)
CC(=[OH+])N1CCN(C=O)CC1,O,895
CC(=O)N1CCN(C=[OH+])CC1,O,882